Reaction enthalpies from bond strengths (calculated, gas phase, 298.15 K, bond dissociation enthalpies in kJ/mol, ±2 kJ/mol)

C#CC1CN(O)CCO1 + C -> C#CC + ON1CCOCC1; broken C-C in C#CC1CN(O)CCO1 502.4, C-H in C 438.0; formed C-C in C#CC 528.0, C-H in ON1CCOCC1 405.9; ΔH 940.4 - 933.9 = 6.5 kJ/mol

ClC1CNCOC1 + OO -> O + OC1(Cl)CNCOC1; broken H-C in ClC1CNCOC1 412.4, O-O in OO 209.5; formed H-O in O 496.4, C-O in OC1(Cl)CNCOC1 410.4; ΔH 621.9 - 906.8 = -284.9 kJ/mol

CON1CCCCC1 + CCl -> COC + ClN1CCCCC1; broken O-N in CON1CCCCC1 233.4, C-Cl in CCl 349.7; formed O-C in COC 349.5, N-Cl in ClN1CCCCC1 249.0; ΔH 583.1 - 598.5 = -15.4 kJ/mol

OC1CCCC1Br + C -> CC1CCCC1O + Br; broken C-Br in OC1CCCC1Br 294.3, C-H in C 438.0; formed C-C in CC1CCCC1O 363.3, Br-H in Br 364.7; ΔH 732.3 - 728.0 = 4.3 kJ/mol

CCC(=O)CCO + ClCl -> O=C(Cl)CCO + CCCl; broken C-C in CCC(=O)CCO 355.5, Cl-Cl in ClCl 242.0; formed C-Cl in O=C(Cl)CCO 354.0, C-Cl in CCCl 354.2; ΔH 597.5 - 708.2 = -110.7 kJ/mol

NCC(=O)SCC1CC1 + OO -> OC1CC1 + NCC(=O)SCO; broken C-C in NCC(=O)SCC1CC1 391.3, O-O in OO 209.5; formed C-O in OC1CC1 429.6, C-O in NCC(=O)SCO 378.1; ΔH 600.8 - 807.7 = -206.9 kJ/mol